## Deprotonation enthalpies, calculated (gas phase, 298.15 K, ±0.5 kcal/mol)

### CS(=O)C(CN)CCF

| ion formed | atom | deprotonation enthalpy (kcal/mol) |
| --- | --- | --- |
| [CH2-]S(=O)C(CN)CCF | C | 368.8 |
| CS(=O)[C-](CN)CCF | C | 369.1 |
| CS(=O)C(C[NH-])CCF | N | 381.2 |

### CSCC(CN)[N+](=O)[O-]

| ion formed | atom | deprotonation enthalpy (kcal/mol) |
| --- | --- | --- |
| CSC[C-](CN)[N+](=O)[O-] | C | 344.0 |
| CSCC(C[NH-])[N+](=O)[O-] | N | 373.4 |